Calculated effects of one substituent (isolated molecules, 298.15 K, machine-learned potential, ±0.6 kcal/mol)

**Bond dissociation enthalpy**

substituent	molecule	product	bond dissociation enthalpy (kcal/mol)
fluoromethyl	COC(CCF)(OC)c1ccccc1	CO[C](OC)c1ccccc1 + [CH2]CF	80.1
isopropenyl	C=C(C)CC(OC)(OC)c1ccccc1	[CH2]C(=C)C + CO[C](OC)c1ccccc1	66.1
H	COC(C)(OC)c1ccccc1	CO[C](OC)c1ccccc1 + [CH3]	80.1
methylthio	COC(CSC)(OC)c1ccccc1	CO[C](OC)c1ccccc1 + [CH2]SC	72.2
phenyl	COC(Cc1ccccc1)(OC)c1ccccc1	CO[C](OC)c1ccccc1 + [CH2]c1ccccc1	67.9

**Esterification with methanol with CO**

substituent	molecule	product	reaction enthalpy (kcal/mol)
methyl	CCCC(C)C(=O)O	CCCC(C)C(=O)OC + O	-5.0
4-cyanophenyl	CCCC(C(=O)O)c1ccc(C#N)cc1	CCCC(C(=O)OC)c1ccc(C#N)cc1 + O	-5.2
isopropyl	CCCC(C(=O)O)C(C)C	CCCC(C(=O)OC)C(C)C + O	-5.2
hydroxy	CCCC(O)C(=O)O	CCCC(O)C(=O)OC + O	-5.3
H	CCCCC(=O)O	CCCCC(=O)OC + O	-4.8

**Hydration of the carbonyl group with O**

substituent	molecule	product	reaction enthalpy (kcal/mol)
ethynyl	C#CCC(C=O)COC	C#CCC(COC)C(O)O	-9.7
methoxymethyl	COCCC(C=O)COC	COCCC(COC)C(O)O	-9.4
H	COCC(C)C=O	COCC(C)C(O)O	-10.0
4-fluorophenyl	COCC(C=O)Cc1ccc(F)cc1	COCC(Cc1ccc(F)cc1)C(O)O	-9.8
phenyl	COCC(C=O)Cc1ccccc1	COCC(Cc1ccccc1)C(O)O	-9.7